# Computed conformers of C[C@@H]1CC[C@@H](Sc2cccc(CC[C@H](Cl)c3cc(F)[nH]n3)c2)C1 (isolated molecules, atoms numbered as in the SMILES, hydrogens last, ±0.1 kcal/mol)

conformer: shape, relative energy (kcal/mol)
1: C4-C5-S6-C7 -74°; C5-S6-C7-C8 -174°; C10-C11-C12-C13 88°; C11-C12-C13-C14 67°; C12-C13-C14-Cl15 -175°, 0.00
2: C4-C5-S6-C7 -171°; C5-S6-C7-C8 176°; C10-C11-C12-C13 61°; C11-C12-C13-C14 60°; C12-C13-C14-Cl15 -176°, 0.43
3: C4-C5-S6-C7 -74°; C5-S6-C7-C8 -8°; C10-C11-C12-C13 -65°; C11-C12-C13-C14 -78°; C12-C13-C14-Cl15 -177°, 1.00
4: C4-C5-S6-C7 166°; C5-S6-C7-C8 73°; C10-C11-C12-C13 -112°; C11-C12-C13-C14 64°; C12-C13-C14-Cl15 -172°, 2.02
5: C4-C5-S6-C7 -176°; C5-S6-C7-C8 -166°; C10-C11-C12-C13 61°; C11-C12-C13-C14 56°; C12-C13-C14-Cl15 51°, 2.53